**Vibrations of N#Cc1ccc([C@H]2CC[C@H](C=O)CC2)cc1, C14H15NO (calculated, gas phase, harmonic)**

Frequencies (harmonic, cm-1): 32, 42, 54, 86, 127, 141, 178, 217, 226, 242, 295, 310, 388, 408, 422, 449, 474, 493, 529, 552, 570, 655, 695, 747, 753, 781, 802, 831, 850, 854, 894, 913, 946, 958, 975, 990, 1001, 1040, 1047, 1070, 1077, 1120, 1123, 1145, 1181, 1199, 1222, 1226, 1245, 1265, 1274, 1308, 1311, 1330, 1333, 1338, 1360, 1373, 1378, 1402, 1406, 1426, 1448, 1486, 1490, 1496, 1505, 1547, 1610, 1659, 1778, 2280, 2905, 2987, 3010, 3020, 3023, 3028, 3043, 3073, 3079, 3082, 3098, 3181, 3183, 3207, 3208
Zero-point energy: 162.3 kcal/mol
Entropy at 298.15 K (vibrations below 60 cm^-1 counted as 60): 498.0 J/(mol K)
Rotational constants (GHz): 2.287, 0.190, 0.189